Acidities (calculated, gas phase, 298.15 K, ±2 kJ/mol)

O=C1C(C(F)F)CCC1C1CO1

{"ion_formed": "O=C1[C-](C(F)F)CCC1C1CO1", "atom": "C", "deprotonation_enthalpy_kj_per_mol": 1446}
{"ion_formed": "O=C1[C-](C2CO2)CCC1C(F)F", "atom": "C", "deprotonation_enthalpy_kj_per_mol": 1453}

O=C1C(CCl)CCC1c1cccs1

{"ion_formed": "O=C1[C-](c2cccs2)CCC1CCl", "atom": "C", "deprotonation_enthalpy_kj_per_mol": 1414}

O=C1C(CF)CCC1CF

{"ion_formed": "O=C1[C-](CF)CCC1CF", "atom": "C", "deprotonation_enthalpy_kj_per_mol": 1463}